## Calculated vibrations (isolated molecules, harmonic)

### COC/C=C/C(=O)OCCOC, C8H14O4

Vibrational wavenumbers, cm⁻¹: 29, 40, 64, 69, 84, 87, 125, 179, 212, 228, 230, 253, 271, 296, 300, 347, 467, 535, 600, 693, 783, 854, 874, 900, 927, 999, 1019, 1050, 1068, 1071, 1092, 1135, 1174, 1181, 1188, 1191, 1210, 1237, 1246, 1271, 1272, 1310, 1313, 1342, 1404, 1424, 1448, 1481, 1483, 1501, 1501, 1502, 1502, 1507, 1520, 1522, 1720, 1775, 2964, 2983, 2987, 2994, 2998, 3023, 3049, 3055, 3070, 3125, 3145, 3146, 3172, 3230
Zero-point energy: 5.954 eV
Entropy at 298.15 K (vibrations below 60 cm^-1 counted as 60): 506.2 J/(mol K)
Rotational constants (GHz): 1.686, 0.305, 0.265

### COC/C=C/C(=O)OCc1ccccc1, C12H14O3

Vibrational wavenumbers, cm⁻¹: 21, 26, 45, 75, 82, 95, 129, 186, 207, 227, 253, 269, 290, 351, 385, 410, 452, 514, 594, 616, 629, 696, 710, 747, 768, 838, 856, 861, 916, 934, 952, 990, 999, 1002, 1008, 1020, 1040, 1050, 1051, 1073, 1110, 1174, 1174, 1189, 1194, 1200, 1243, 1246, 1271, 1289, 1313, 1336, 1340, 1368, 1409, 1424, 1481, 1490, 1497, 1502, 1502, 1520, 1534, 1635, 1655, 1718, 1772, 2964, 2987, 2998, 3055, 3087, 3146, 3147, 3172, 3173, 3183, 3193, 3202, 3209, 3229
Zero-point energy: 6.490 eV
Entropy at 298.15 K (vibrations below 60 cm^-1 counted as 60): 513.7 J/(mol K)
Rotational constants (GHz): 1.314, 0.219, 0.214

### COCCOC(=O)/C=C/C(F)(F)F, C7H9F3O3

Vibrational wavenumbers, cm⁻¹: 23, 33, 57, 83, 99, 112, 125, 173, 226, 235, 263, 293, 338, 396, 406, 478, 545, 566, 581, 652, 738, 747, 854, 880, 896, 908, 977, 1003, 1062, 1078, 1140, 1164, 1180, 1188, 1192, 1230, 1243, 1279, 1302, 1333, 1339, 1351, 1410, 1440, 1482, 1483, 1501, 1510, 1525, 1734, 1782, 2985, 2998, 3041, 3055, 3091, 3147, 3158, 3207, 3225
Zero-point energy: 4.435 eV
Entropy at 298.15 K (vibrations below 60 cm^-1 counted as 60): 493.6 J/(mol K)
Rotational constants (GHz): 1.734, 0.268, 0.255